Calculated conformers (gas phase, atoms numbered as in the SMILES, hydrogens last, machine-learned potential, ±0.1 kcal/mol)

**Clc1ccc([C@H]2O[C@H]2[C@H]2CO2)cc1**

conformer,shape,ΔE (kcal/mol)
1,C4-C5-C6-O7 177°; O7-C8-C9-C10 -166°,0.00
2,C4-C5-C6-O7 -175°; O7-C8-C9-C10 -39°,1.53
3,C4-C5-C6-O7 -154°; O7-C8-C9-C10 57°,3.51

**Clc1ccc([C@H]2O[C@@H]2[C@@H]2CO2)cc1**

conformer,shape,ΔE (kcal/mol)
1,C4-C5-C6-O7 -19°; O7-C8-C9-C10 167°,0.00
2,C4-C5-C6-O7 163°; O7-C8-C9-C10 -63°,1.88